# Conformers, calculated (isolated molecules, atoms numbered as in the SMILES, hydrogens last, ±0.4 kJ/mol)

## COC(=O)[C@H]1[C@H]2SC[C@H](Cl)[C@@]12F

| conformer | shape | ΔE (kJ/mol) |
| --- | --- | --- |
| 1 | C1-O2-C3-O4 2°; O2-C3-C5-C6 95° | 0.00 |
| 2 | C1-O2-C3-O4 1°; O2-C3-C5-C6 -122° | 7.58 |
| 3 | C1-O2-C3-O4 1°; O2-C3-C5-C6 88° | 8.35 |
| 4 | C1-O2-C3-O4 0°; O2-C3-C5-C6 108° | 8.43 |

## CS[C@H]1CO[C@H](C(C)=O)C1

| conformer | shape | ΔE (kJ/mol) |
| --- | --- | --- |
| 1 | C1-S2-C3-C4 176°; O5-C6-C7-C8 -19° | 0.00 |
| 2 | C1-S2-C3-C4 175°; O5-C6-C7-C8 51° | 0.58 |
| 3 | C1-S2-C3-C4 70°; O5-C6-C7-C8 44° | 0.59 |
| 4 | C1-S2-C3-C4 70°; O5-C6-C7-C8 15° | 2.82 |
| 5 | C1-S2-C3-C4 -68°; O5-C6-C7-C8 47° | 4.36 |

## CS[C@H]1CO[C@@H](C(C)=O)C1

| conformer | shape | ΔE (kJ/mol) |
| --- | --- | --- |
| 1 | C1-S2-C3-C4 -164°; O5-C6-C7-C8 -22° | 0.00 |
| 2 | C1-S2-C3-C4 69°; O5-C6-C7-C8 -16° | 6.15 |
| 3 | C1-S2-C3-C4 68°; O5-C6-C7-C8 25° | 7.48 |
| 4 | C1-S2-C3-C4 -64°; O5-C6-C7-C8 -33° | 7.99 |
| 5 | C1-S2-C3-C4 -62°; O5-C6-C7-C8 -30° | 10.19 |

## CCC[C@H](N=O)c1ccncc1

| conformer | shape | ΔE (kJ/mol) |
| --- | --- | --- |
| 1 | C1-C2-C3-C4 -180°; C2-C3-C4-N5 -180°; C3-C4-N5-O6 108°; C3-C4-C7-C8 62° | 0.00 |
| 2 | C1-C2-C3-C4 62°; C2-C3-C4-N5 175°; C3-C4-N5-O6 106°; C3-C4-C7-C8 -119° | 1.01 |
| 3 | C1-C2-C3-C4 -178°; C2-C3-C4-N5 -66°; C3-C4-N5-O6 116°; C3-C4-C7-C8 -117° | 1.05 |
| 4 | C1-C2-C3-C4 -62°; C2-C3-C4-N5 -62°; C3-C4-N5-O6 114°; C3-C4-C7-C8 -113° | 2.63 |
| 5 | C1-C2-C3-C4 178°; C2-C3-C4-N5 -174°; C3-C4-N5-O6 -12°; C3-C4-C7-C8 62° | 3.89 |

## CN(C)NC(=S)NF

| conformer | shape | ΔE (kJ/mol) |
| --- | --- | --- |
| 1 | C1-N2-N4-C5 -64°; N2-N4-C5-S6 -1°; N4-C5-N7-F8 27° | 0.00 |
| 2 | C1-N2-N4-C5 91°; N2-N4-C5-S6 3°; N4-C5-N7-F8 -29° | 0.90 |
| 3 | C1-N2-N4-C5 94°; N2-N4-C5-S6 -172°; N4-C5-N7-F8 157° | 7.23 |
| 4 | C1-N2-N4-C5 110°; N2-N4-C5-S6 -158°; N4-C5-N7-F8 45° | 8.16 |
| 5 | C1-N2-N4-C5 -34°; N2-N4-C5-S6 156°; N4-C5-N7-F8 -43° | 17.73 |

## C#Cc1nc(/N=N/c2ccc3ccncc3c2C(C)=O)no1

| conformer | shape | ΔE (kJ/mol) |
| --- | --- | --- |
| 1 | N4-C5-N6-N7 -8°; N6-N7-C8-C9 -3°; C16-C17-C18-C19 -113° | 0.00 |
| 2 | N4-C5-N6-N7 -150°; N6-N7-C8-C9 1°; C16-C17-C18-C19 111° | 5.78 |
| 3 | N4-C5-N6-N7 158°; N6-N7-C8-C9 2°; C16-C17-C18-C19 123° | 9.41 |
| 4 | N4-C5-N6-N7 -2°; N6-N7-C8-C9 -167°; C16-C17-C18-C19 -106° | 9.84 |